Geometry and vibrations (computed, isolated molecules, Å, at the energy minimum)

**C=NC(=O)Cc1ccc(C#N)cc1, C10H8N2O**

Vibrational wavenumbers, cm⁻¹: 18, 26, 40, 65, 128, 144, 244, 283, 300, 391, 407, 416, 469, 518, 548, 564, 646, 656, 730, 739, 814, 818, 846, 857, 894, 964, 978, 992, 1042, 1079, 1115, 1141, 1200, 1216, 1222, 1229, 1259, 1308, 1320, 1349, 1445, 1479, 1507, 1547, 1613, 1659, 1701, 1771, 2281, 3062, 3078, 3142, 3185, 3186, 3189, 3210, 3211
Zero-point energy: 4.293 eV
Entropy at 298.15 K (vibrations below 60 cm^-1 counted as 60): 456.2 J/(mol K)
Rotational constants (GHz): 1.921, 0.418, 0.401

21
C=NC(=O)Cc1ccc(C#N)cc1 C10H8N2O
C -1.44 -1.54 -2.12
N -2.25 -1.32 -1.17
C -2.45 0.01 -0.77
O -2.98 0.84 -1.48
C -1.97 0.30 0.64
C -0.47 0.33 0.67
C 0.26 -0.78 1.12
C 1.65 -0.76 1.11
C 2.32 0.36 0.63
C 3.76 0.38 0.61
N 4.91 0.40 0.60
C 1.60 1.47 0.18
C 0.22 1.45 0.20
H -1.30 -2.56 -2.47
H -0.89 -0.75 -2.62
H -2.35 -0.48 1.31
H -2.38 1.26 0.94
H -0.26 -1.65 1.48
H 2.21 -1.61 1.46
H 2.13 2.34 -0.18
H -0.34 2.30 -0.15

**C=CCCC(=O)C[C@@H](O)[N+](=O)[O-], C7H11NO4**

Vibrational wavenumbers, cm⁻¹: 36, 51, 67, 84, 105, 118, 200, 231, 282, 324, 331, 355, 426, 454, 504, 557, 610, 637, 657, 671, 747, 830, 864, 876, 899, 958, 964, 994, 1013, 1017, 1037, 1063, 1170, 1195, 1223, 1243, 1253, 1322, 1328, 1342, 1347, 1367, 1394, 1410, 1451, 1464, 1483, 1486, 1495, 1622, 1696, 1757, 3039, 3049, 3055, 3084, 3119, 3126, 3129, 3144, 3152, 3242, 3657
Zero-point energy: 5.009 eV
Entropy at 298.15 K (vibrations below 60 cm^-1 counted as 60): 464.2 J/(mol K)
Rotational constants (GHz): 1.248, 0.814, 0.637

23
C=CCCC(=O)C[C@@H](O)[N+](=O)[O-] C7H11NO4
C 1.78 -1.75 0.76
C 0.95 -2.12 -0.22
C 0.67 -1.29 -1.44
C -0.82 -0.89 -1.54
C -1.21 -0.02 -0.38
O -1.84 -0.45 0.57
C -0.79 1.44 -0.45
C -0.61 2.09 0.92
O -1.68 1.99 1.75
N 0.65 1.45 1.55
O 0.53 0.78 2.55
O 1.70 1.68 0.95
H 1.93 -2.38 1.62
H 2.32 -0.82 0.72
H 0.40 -3.05 -0.14
H 1.30 -0.40 -1.43
H 0.92 -1.85 -2.34
H -1.45 -1.78 -1.52
H -0.98 -0.35 -2.47
H -1.58 1.98 -0.97
H 0.12 1.55 -1.03
H -0.33 3.13 0.81
H -1.98 1.07 1.72

**c1nnc(N[C@@H]2CCc3nnoc3C2)[nH]1, C8H10N6O**

Vibrational wavenumbers, cm⁻¹: 38, 54, 91, 113, 180, 225, 282, 304, 324, 345, 400, 439, 468, 495, 580, 594, 615, 656, 664, 684, 712, 730, 745, 804, 823, 866, 900, 950, 962, 984, 1002, 1004, 1026, 1068, 1100, 1106, 1124, 1168, 1192, 1218, 1239, 1253, 1272, 1293, 1320, 1349, 1370, 1382, 1386, 1427, 1441, 1448, 1483, 1491, 1510, 1529, 1565, 1623, 1669, 3038, 3052, 3055, 3096, 3112, 3115, 3117, 3278, 3552, 3676
Zero-point energy: 5.342 eV
Entropy at 298.15 K (vibrations below 60 cm^-1 counted as 60): 450.9 J/(mol K)
Rotational constants (GHz): 1.313, 0.362, 0.333

25
c1nnc(N[C@@H]2CCc3nnoc3C2)[nH]1 C8H10N6O
C 1.97 -1.41 -3.33
N 2.62 -0.34 -2.99
N 2.14 0.06 -1.74
C 1.24 -0.82 -1.39
N 0.56 -0.85 -0.18
C 0.76 0.30 0.70
C 0.26 -0.05 2.10
C -1.23 -0.41 2.14
C -1.96 0.57 1.28
N -3.32 0.76 1.19
N -3.58 1.67 0.36
O -2.32 2.15 -0.19
C -1.38 1.43 0.42
C 0.07 1.57 0.16
N 1.07 -1.76 -2.35
H 2.10 -1.96 -4.24
H -0.41 -1.10 -0.29
H 1.83 0.48 0.72
H 0.86 -0.87 2.49
H 0.44 0.82 2.74
H -1.60 -0.37 3.16
H -1.39 -1.43 1.78
H 0.29 1.69 -0.90
H 0.47 2.46 0.67
H 0.51 -2.59 -2.30

**NNc1cncc2cccc(C(N)=O)c12, C10H10N4O**

Vibrational wavenumbers, cm⁻¹: 49, 70, 131, 156, 199, 213, 228, 260, 313, 334, 354, 377, 400, 469, 480, 486, 553, 565, 587, 610, 629, 651, 677, 734, 784, 789, 799, 826, 838, 881, 924, 947, 949, 995, 1002, 1061, 1106, 1114, 1161, 1189, 1207, 1236, 1254, 1321, 1327, 1362, 1370, 1400, 1426, 1436, 1489, 1518, 1573, 1618, 1625, 1625, 1654, 1687, 1741, 3155, 3181, 3188, 3208, 3209, 3439, 3538, 3558, 3599, 3739
Zero-point energy: 5.367 eV
Entropy at 298.15 K (vibrations below 60 cm^-1 counted as 60): 456.1 J/(mol K)
Rotational constants (GHz): 0.751, 0.687, 0.376

25
NNc1cncc2cccc(C(N)=O)c12 C10H10N4O
N 3.31 -0.90 0.85
N 1.91 -0.76 0.77
C 1.36 0.04 -0.23
C 2.14 0.52 -1.27
N 1.68 1.25 -2.32
C 0.40 1.52 -2.35
C -0.52 1.07 -1.37
C -1.89 1.37 -1.52
C -2.81 0.90 -0.63
C -2.37 0.13 0.46
C -1.03 -0.16 0.66
C -0.72 -0.88 1.94
N -1.39 -2.04 2.11
O 0.01 -0.42 2.80
C -0.05 0.31 -0.26
H 3.77 -0.01 0.71
H 3.61 -1.52 0.11
H 1.53 -0.59 1.69
H 3.20 0.30 -1.30
H 0.04 2.10 -3.19
H -2.19 1.97 -2.37
H -3.86 1.12 -0.74
H -3.09 -0.23 1.18
H -1.84 -2.49 1.34
H -1.19 -2.58 2.94

**O=C(OC[C@@H]1C[C@H]1OC(F)(F)F)c1cccnc1, C11H10F3NO3**

Vibrational wavenumbers, cm⁻¹: 15, 20, 27, 48, 65, 96, 124, 161, 166, 219, 270, 309, 341, 363, 392, 403, 428, 441, 459, 498, 542, 608, 626, 643, 692, 714, 718, 754, 817, 829, 831, 846, 918, 926, 960, 988, 996, 1007, 1016, 1036, 1044, 1057, 1066, 1114, 1126, 1128, 1145, 1193, 1197, 1208, 1218, 1235, 1268, 1272, 1304, 1311, 1330, 1361, 1364, 1408, 1451, 1453, 1496, 1511, 1516, 1622, 1642, 1778, 3080, 3138, 3155, 3177, 3184, 3203, 3205, 3208, 3218, 3252
Zero-point energy: 5.576 eV
Entropy at 298.15 K (vibrations below 60 cm^-1 counted as 60): 533.0 J/(mol K)
Rotational constants (GHz): 0.648, 0.273, 0.223

28
O=C(OC[C@@H]1C[C@H]1OC(F)(F)F)c1cccnc1 C11H10F3NO3
O 1.88 0.18 -1.14
C 1.42 0.00 -0.05
O 0.75 0.95 0.64
C 0.58 2.19 -0.06
C -0.50 2.07 -1.09
C -1.44 3.23 -1.34
C -1.92 2.02 -0.62
O -2.83 1.21 -1.33
C -2.84 -0.08 -0.96
F -3.09 -0.23 0.34
F -1.68 -0.69 -1.20
F -3.78 -0.70 -1.65
C 1.51 -1.28 0.70
C 2.22 -2.33 0.13
C 2.30 -3.52 0.82
C 1.66 -3.62 2.06
N 0.97 -2.62 2.61
C 0.90 -1.47 1.93
H 0.30 2.90 0.72
H 1.52 2.49 -0.51
H -0.27 1.46 -1.95
H -1.32 4.14 -0.76
H -1.79 3.36 -2.35
H -2.13 2.08 0.44
H 2.69 -2.19 -0.83
H 2.84 -4.37 0.43
H 1.71 -4.54 2.62
H 0.33 -0.68 2.39

**C=C[C@@H](OC(=O)CN(C)C)SC, C8H15NO2S**

Vibrational wavenumbers, cm⁻¹: 22, 34, 65, 69, 86, 123, 136, 177, 191, 205, 229, 242, 269, 309, 354, 378, 400, 412, 478, 561, 578, 633, 732, 738, 828, 856, 925, 940, 952, 977, 984, 990, 1014, 1027, 1078, 1104, 1123, 1124, 1184, 1199, 1210, 1259, 1319, 1338, 1356, 1365, 1366, 1396, 1443, 1449, 1450, 1472, 1475, 1486, 1488, 1499, 1521, 1534, 1693, 1794, 2991, 3005, 3041, 3051, 3074, 3080, 3089, 3090, 3113, 3115, 3144, 3151, 3163, 3181, 3258
Zero-point energy: 6.149 eV
Entropy at 298.15 K (vibrations below 60 cm^-1 counted as 60): 511.5 J/(mol K)
Rotational constants (GHz): 1.302, 0.463, 0.378

27
C=C[C@@H](OC(=O)CN(C)C)SC C8H15NO2S
C -2.98 2.05 1.45
C -1.95 2.70 0.90
C -0.87 2.05 0.09
O -1.06 0.63 0.09
C 0.04 -0.14 0.26
O 1.16 0.29 0.39
C -0.36 -1.61 0.26
N 0.71 -2.57 0.23
C 1.52 -2.59 1.44
C 1.51 -2.50 -0.97
S -0.95 2.72 -1.58
C 0.63 2.13 -2.23
H -3.10 0.99 1.33
H -3.72 2.59 2.02
H -1.84 3.77 1.01
H 0.11 2.26 0.50
H -0.97 -1.77 1.16
H -1.02 -1.76 -0.59
H 0.87 -2.69 2.31
H 2.14 -1.69 1.56
H 2.18 -3.46 1.40
H 2.12 -1.59 -1.04
H 0.86 -2.55 -1.84
H 2.18 -3.36 -1.01
H 0.73 2.57 -3.22
H 0.64 1.05 -2.32
H 1.45 2.46 -1.60